## Computed electron affinities of radicals (isolated molecules, 298.15 K, ±0.4 kcal/mol)

radical: anion, electron affinity (kcal/mol)
- [O]CCC(O)CF: [O-]CCC(O)CF, 62.3
- [O]C(CF)CCO: [O-]C(CF)CCO, 66.3